Bond strengths, computed (gas phase, 298.15 K, machine-learned potential, ±0.5 kcal/mol):

CSc1c[nH]c(O)n1

bond: radicals formed, bond dissociation enthalpy (kcal/mol)
C-O: CSc1c[nH][c]n1 + [OH], 119.0
C-H: CSc1[c][nH]c(O)n1 + [H], 115.4
C-H: [CH2]Sc1c[nH]c(O)n1 + [H], 94.9
C-S: C[S] + Oc1n[c]c[nH]1, 92.1
N-H: CSC1=C[N]C(O)=N1 + [H], 79.5
O-H: CSc1c[nH]c([O])n1 + [H], 73.4
C-S: [CH3] + Oc1nc([S])c[nH]1, 63.4

O=CCC(=O)S

C-H: O=C[CH]C(=O)S + [H], 90.4
C-H: O=[C]CC(=O)S + [H], 90.1
S-H: O=CCC(=O)[S] + [H], 89.0
C-C: [CH]=O + [CH2]C(=O)S, 76.4
C-S: O=[C]CC=O + [SH], 74.4
C-C: [CH2]C=O + O=[C]S, 71.9

COc1cnc(S)cn1

C-H: COc1[c]nc(S)cn1 + [H], 108.2
C-H: COc1cnc(S)[c]n1 + [H], 108.2
C-O: C[O] + Sc1cn[c]cn1, 104.1
C-H: [CH2]Oc1cnc(S)cn1 + [H], 98.6
C-S: COc1cn[c]cn1 + [SH], 85.5
S-H: COc1cnc([S])cn1 + [H], 82.1
C-O: [CH3] + [O]c1cnc(S)cn1, 67.9